# Calculated reaction enthalpies from bond strengths (isolated molecules, 298.15 K, bond dissociation enthalpies in kJ/mol, ±2 kJ/mol)

COCN(C)C(=O)CC(=O)OC + C (methane) -> COCN(C)C(C)=O + COC(C)=O (methyl acetate); broken C-C in COCN(C)C(=O)CC(=O)OC 334.9, C-H in C (methane) 438.0; formed C-C in COCN(C)C(C)=O 358.7, C-H in COC(C)=O (methyl acetate) 412.1; ΔH 772.9 - 770.8 = 2.1 kJ/mol

COCN(C)C(=O)CO + C (methane) -> COCN(C)C + O=CCO; broken N-C in COCN(C)C(=O)CO 397.6, C-H in C (methane) 438.0; formed N-C in COCN(C)C 334.0, C-H in O=CCO 382.7; ΔH 835.6 - 716.7 = 118.9 kJ/mol